**Computed enthalpies of isomers (isolated molecules, 298.15 K, machine-learned potential, ±0.3 kcal/mol)**

C10H11NO3:

isomer: ΔH relative to the lowest isomer listed (kcal/mol)
O=[N+]([O-])[C@@H]1C=CCC[C@H]1c1ccco1: 0.0
O=[N+]([O-])[C@@H]1C=CCC[C@@H]1c1ccco1: 0.9

C11H17NO:

C=C[C@@H](CC#N)C[C@@H](C=C)CCO: 0.0
C=C[C@H](CC#N)C[C@@H](C=C)CCO: 2.0

C9H11N7O3S:

O/N=C(\c1nnns1)[C@@H](COCn1ccnn1)[C@H]1CO1: 0.0
O/N=C(/c1nnns1)[C@@H](COCn1ccnn1)[C@@H]1CO1: 0.8
O/N=C(\c1nnns1)[C@@H](COCn1ccnn1)[C@@H]1CO1: 1.4
O/N=C(/c1nnns1)[C@@H](COCn1ccnn1)[C@H]1CO1: 1.8

C4H6ClNO2:

C=CN[C@@H](Cl)C(=O)O: 0.0
O=C(O)C/N=C/CCl: 0.5
O=C(O)[C@@H]1C[N@@]1CCl: 13.6
CO[C@@](O)(C#N)CCl: 16.0
CC(=O)[C@@H](CCl)N=O: 53.0